**Computed isomers (gas phase, 298.15 K)**

C17H22F3NO (±1.3 kJ/mol):

isomer: relative enthalpy (kJ/mol)
- FC(F)(F)c1ccc(OC2C[C@@H]3CCCCCC[C@H]3C2)cn1: 0.0
- FC(F)(F)c1ccc(O[C@@H]2C[C@H]3CCCCCC[C@H]3C2)cn1: 5.1
- FC(F)(F)c1ccc(O[C@H]2C[C@H]3CCCCCC[C@H]3C2)cn1: 9.5

C13H23N5O2 (±1.3 kJ/mol):

- CCO/C(=C(/NC)c1cn[nH]n1)[C@@H]1CC[C@@H](CN)OC1: 0.0
- CCO/C(=C(\NC)c1cn[nH]n1)[C@@H]1CC[C@@H](CN)OC1: 2.4
- CCO/C(=C(\NC)c1cn[nH]n1)[C@@H]1CC[C@H](CN)OC1: 18.6
- CCO/C(=C(/NC)c1cn[nH]n1)[C@@H]1CC[C@H](CN)OC1: 18.9

C11H21NO2 (±1 kJ/mol):

- CCO[C@@]12CCC[C@H](OC)[C@@H]1NCC2: 0.0
- CCO[C@@]12CCC[C@@H](OC)[C@@H]1NCC2: 0.7
- CCO[C@@]12CCC[C@H](OC)[C@H]1NCC2: 8.3
- CCO[C@@]12CCC[C@@H](OC)[C@H]1NCC2: 16.5

C5H8F2O (±1.5 kJ/mol):

- F[C@@H]1CCC[C@H](F)O1: 0.0
- C[C@@H](CC=O)C(F)F: 20.3
- CC(=O)C[C@@H](F)CF: 30.6
- CC(=O)[C@@H](F)CCF: 36.6
- FC(F)[C@@H]1CCOC1: 46.1
- O=CCC(CF)CF: 65.6

C6H6F2O2 (±1.9 kJ/mol):

- O=C/C=C/[C@@H](C=O)C(F)F: 0.0
- CC(=O)OC1=C[C@@H]1C(F)F: 111.9

C9H11F3O3 (±1 kJ/mol):

- C=C[C@@]12C[C@@H](OC(F)(F)F)C[C@@H]1COO2: 0.0
- C=C[C@@]12C[C@H](OC(F)(F)F)C[C@@H]1COO2: 4.5
- C=C[C@@]12C[C@@H](OC(F)(F)F)C[C@H]1COO2: 68.3
- C=C[C@@]12C[C@H](OC(F)(F)F)C[C@H]1COO2: 69.5

C7H16N4 (±0.9 kJ/mol):

- CN(C)[C@@H]1[C@H](N)N[C@@]2(N)C[C@@H]12: 0.0
- CN(C)[C@@H]1[C@@H](N)N[C@@]2(N)C[C@@H]12: 4.0

C14H20O2 (±1.1 kJ/mol):

- COc1ccc([C@H]2CC[C@@H](OC)CC2)cc1: 0.0
- COc1ccc([C@H]2CC[C@H](OC)CC2)cc1: 0.0